Bond lengths and angles (computed, isolated molecules, atoms numbered as in the SMILES, hydrogens last)

CSCC[C@H](N)Br:

bond,length (Å)
C1-S2,1.800
S2-C3,1.809
C3-C4,1.524
C4-C5,1.517
C5-N6,1.402
C5-Br7,2.048

angle,value (degrees)
C1-S2-C3,100.1
S2-C3-C4,117.4
C3-C4-C5,118.0
C4-C5-N6,114.5
C4-C5-Br7,107.7
N6-C5-Br7,113.4

C[Si](C)(C)[C@H](Br)CCC(F)(F)F:

bond,length (Å)
C1-Si2,1.869
Si2-C3,1.863
Si2-C4,1.861
Si2-C5,1.897
C5-Br6,1.972
C5-C7,1.521
C7-C8,1.522
C8-C9,1.501
C9-F10,1.340
C9-F11,1.342
C9-F12,1.338

angle,value (degrees)
C1-Si2-C3,110.2
C1-Si2-C4,110.2
C1-Si2-C5,106.8
C3-Si2-C4,111.3
C3-Si2-C5,109.0
C4-Si2-C5,109.2
Si2-C5-Br6,107.9
Si2-C5-C7,114.5
Br6-C5-C7,110.0
C5-C7-C8,113.7
C7-C8-C9,112.2
C8-C9-F10,112.0
C8-C9-F11,112.0
C8-C9-F12,111.6

C[Si](C)(C)[C@H](Br)CCc1ccc(C#N)cc1:

bond,length (Å)
C1-Si2,1.862
Si2-C3,1.870
Si2-C4,1.863
Si2-C5,1.894
C5-Br6,1.974
C5-C7,1.520
C7-C8,1.534
C8-C9,1.503
C9:C10,1.396
C10:C11,1.388
C11:C12,1.395
C12-C13,1.434
C13#N14,1.158
C12:C15,1.397
C15:C16,1.387
C16:C9,1.397

angle,value (degrees)
C1-Si2-C3,110.0
C1-Si2-C4,111.3
C1-Si2-C5,109.1
C3-Si2-C4,110.3
C3-Si2-C5,106.6
C4-Si2-C5,109.4
Si2-C5-Br6,108.1
Si2-C5-C7,115.1
Br6-C5-C7,109.9
C5-C7-C8,115.2
C7-C8-C9,112.2
C8-C9-C10,120.9
C8-C9-C16,120.4
C10-C9-C16,118.7

C[Si](C)(C)CC[C@H](Br)[C@H]1CO1:

bond,length (Å)
C1-Si2,1.869
Si2-C3,1.869
Si2-C4,1.868
Si2-C5,1.878
C5-C6,1.526
C6-C7,1.517
C7-Br8,1.960
C7-C9,1.497
C9-C10,1.456
C10-O11,1.435
O11-C9,1.430

angle,value (degrees)
C1-Si2-C3,109.4
C1-Si2-C4,109.9
C1-Si2-C5,109.8
C3-Si2-C4,109.7
C3-Si2-C5,109.3
C4-Si2-C5,108.7
Si2-C5-C6,114.4
C5-C6-C7,114.4
C6-C7-Br8,110.8
C6-C7-C9,112.6
Br8-C7-C9,107.0
C7-C9-C10,121.0
C7-C9-O11,114.0
C10-C9-O11,59.6

C[Si](C)(C)CC[C@H](Br)[C@@H]1CO1:

bond,length (Å)
C1-Si2,1.870
Si2-C3,1.870
Si2-C4,1.868
Si2-C5,1.878
C5-C6,1.527
C6-C7,1.516
C7-Br8,1.961
C7-C9,1.505
C9-C10,1.459
C10-O11,1.434
O11-C9,1.429

angle,value (degrees)
C1-Si2-C3,109.5
C1-Si2-C4,109.7
C1-Si2-C5,109.5
C3-Si2-C4,109.9
C3-Si2-C5,109.5
C4-Si2-C5,108.8
Si2-C5-C6,114.1
C5-C6-C7,113.7
C6-C7-Br8,110.6
C6-C7-C9,115.8
Br8-C7-C9,106.3
C7-C9-C10,122.8
C7-C9-O11,115.7
C10-C9-O11,59.6